**Acidities, computed (gas phase, 298.15 K, from a machine-learned potential, ±2 kJ/mol)**

C#CCC(=O)OCC(F)(F)F

| ion formed | atom | deprotonation enthalpy (kJ/mol) |
| --- | --- | --- |
| C#C[CH-]C(=O)OCC(F)(F)F | C | 1436 |
| [C-]#CCC(=O)OCC(F)(F)F | C | 1542 |

CN=C(CS(C)=O)NC(C)=O

| ion formed | atom | deprotonation enthalpy (kJ/mol) |
| --- | --- | --- |
| CN=C(CS(C)=O)[N-]C(C)=O | N | 1433 |
| CN=C([CH-]S(C)=O)NC(C)=O | C | 1467 |
| [CH2-]C(=O)NC(CS(C)=O)=NC | C | 1500 |
| [CH2-]S(=O)CC(=NC)NC(C)=O | C | 1514 |